Vibrations (computed, gas phase, harmonic)

C#C[C@]1(C)CC[C@@H](C#N)CC1, C10H13N:

Vibrational wavenumbers, cm⁻¹: 75, 106, 127, 179, 212, 252, 275, 295, 326, 358, 398, 440, 470, 550, 581, 594, 646, 650, 667, 678, 799, 818, 875, 895, 940, 994, 995, 1003, 1050, 1060, 1110, 1146, 1158, 1181, 1198, 1260, 1282, 1326, 1330, 1357, 1358, 1380, 1390, 1405, 1417, 1482, 1489, 1494, 1500, 1501, 1506, 2161, 2285, 3032, 3034, 3038, 3050, 3051, 3072, 3089, 3091, 3103, 3104, 3119, 3124, 3461
Zero-point energy: 540.7 kJ/mol
Entropy at 298.15 K (vibrations below 60 cm^-1 counted as 60): 418.2 J/(mol K)
Rotational constants (GHz): 1.974, 0.823, 0.760

C#C[C@]1(C)CC[C@H](C#N)CC1, C10H13N:

Vibrational wavenumbers, cm⁻¹: 65, 137, 143, 148, 220, 247, 260, 295, 311, 344, 394, 443, 490, 527, 552, 561, 614, 651, 653, 680, 798, 815, 914, 919, 948, 954, 1026, 1038, 1045, 1066, 1105, 1146, 1164, 1197, 1203, 1284, 1300, 1306, 1328, 1348, 1354, 1376, 1388, 1409, 1415, 1480, 1491, 1492, 1499, 1504, 1507, 2164, 2290, 3022, 3026, 3029, 3036, 3052, 3054, 3087, 3089, 3102, 3105, 3116, 3125, 3460
Zero-point energy: 540.2 kJ/mol
Entropy at 298.15 K (vibrations below 60 cm^-1 counted as 60): 420.1 J/(mol K)
Rotational constants (GHz): 2.060, 0.713, 0.675

O=C(CBr)c1cccc(-c2ccccc2)c1, C14H11BrO:

Vibrational wavenumbers, cm⁻¹: 26, 38, 54, 82, 108, 123, 169, 201, 278, 292, 362, 376, 412, 428, 469, 508, 527, 580, 622, 628, 635, 705, 710, 714, 754, 780, 828, 832, 861, 909, 918, 938, 956, 991, 1007, 1009, 1013, 1019, 1037, 1052, 1074, 1103, 1114, 1142, 1174, 1186, 1204, 1234, 1278, 1301, 1325, 1342, 1347, 1362, 1447, 1473, 1487, 1519, 1541, 1620, 1634, 1649, 1656, 1738, 3112, 3176, 3180, 3184, 3191, 3194, 3198, 3200, 3201, 3209, 3216
Zero-point energy: 550.1 kJ/mol
Entropy at 298.15 K (vibrations below 60 cm^-1 counted as 60): 497.5 J/(mol K)
Rotational constants (GHz): 0.607, 0.243, 0.181

CO[C@@H]1CCN([N+](=O)[O-])C1, C5H10N2O3:

Vibrational wavenumbers, cm⁻¹: 40, 101, 106, 177, 221, 247, 273, 304, 373, 431, 497, 601, 698, 770, 793, 846, 879, 883, 944, 969, 1003, 1065, 1120, 1129, 1154, 1187, 1206, 1226, 1231, 1256, 1270, 1326, 1336, 1339, 1371, 1389, 1404, 1483, 1485, 1502, 1513, 1518, 1527, 1591, 3006, 3034, 3067, 3070, 3075, 3077, 3138, 3141, 3148, 3149
Zero-point energy: 434.8 kJ/mol
Entropy at 298.15 K (vibrations below 60 cm^-1 counted as 60): 401.3 J/(mol K)
Rotational constants (GHz): 2.237, 0.997, 0.835

CCc1cncc2cc3c(cc12)C[C@@H]([C@@H](NC)c1ccnnn1)C3, C19H21N5:

Vibrational wavenumbers, cm⁻¹: 17, 27, 39, 42, 73, 92, 100, 120, 136, 173, 180, 189, 223, 227, 256, 265, 267, 305, 325, 332, 358, 379, 405, 424, 428, 453, 477, 522, 552, 577, 598, 611, 644, 668, 683, 714, 732, 737, 785, 794, 798, 815, 819, 863, 876, 880, 886, 895, 918, 925, 935, 948, 961, 964, 966, 1008, 1009, 1026, 1032, 1056, 1080, 1084, 1092, 1100, 1122, 1143, 1147, 1157, 1164, 1166, 1186, 1210, 1220, 1239, 1242, 1265, 1267, 1280, 1286, 1293, 1312, 1319, 1327, 1360, 1366, 1372, 1389, 1392, 1412, 1424, 1430, 1451, 1461, 1481, 1488, 1493, 1502, 1503, 1504, 1504, 1515, 1529, 1530, 1582, 1611, 1620, 1633, 1683, 2981, 3021, 3035, 3037, 3039, 3042, 3076, 3083, 3083, 3095, 3116, 3117, 3120, 3128, 3144, 3163, 3170, 3185, 3189, 3204, 3507
Zero-point energy: 980.8 kJ/mol
Entropy at 298.15 K (vibrations below 60 cm^-1 counted as 60): 619.3 J/(mol K)
Rotational constants (GHz): 0.428, 0.138, 0.117

CCc1cncc2cc3c(cc12)C[C@@H]([C@H](NC)c1ccnnn1)C3, C19H21N5:

Vibrational wavenumbers, cm⁻¹: 24, 30, 45, 52, 79, 93, 96, 119, 137, 152, 184, 186, 206, 211, 251, 258, 269, 279, 300, 336, 346, 395, 414, 423, 432, 444, 490, 522, 545, 561, 587, 619, 645, 666, 672, 684, 715, 740, 790, 792, 797, 810, 817, 871, 871, 877, 882, 890, 895, 914, 923, 961, 966, 971, 998, 1015, 1019, 1035, 1038, 1084, 1090, 1092, 1096, 1104, 1124, 1145, 1150, 1152, 1163, 1170, 1184, 1213, 1234, 1243, 1255, 1260, 1272, 1281, 1286, 1294, 1319, 1330, 1341, 1360, 1362, 1367, 1392, 1394, 1414, 1424, 1436, 1452, 1464, 1479, 1488, 1490, 1491, 1502, 1504, 1505, 1515, 1526, 1531, 1581, 1613, 1620, 1633, 1684, 2960, 2990, 3006, 3028, 3037, 3040, 3042, 3082, 3084, 3087, 3101, 3119, 3122, 3132, 3143, 3164, 3170, 3186, 3196, 3218, 3548
Zero-point energy: 980.4 kJ/mol
Entropy at 298.15 K (vibrations below 60 cm^-1 counted as 60): 623.6 J/(mol K)
Rotational constants (GHz): 0.560, 0.104, 0.091